A relaxed molecule: calculated positions (Å); atoms in the order of the SMILES, hydrogens last

# CP(C)/C=C\C=C/[Si](C)(C)C

Positions:
C1 -1.023 3.595 -2.410
P2 -1.940 2.144 -1.748
C3 -3.286 3.047 -0.880
C4 -0.886 1.802 -0.307
C5 -0.300 0.620 -0.034
C6 -0.411 -0.585 -0.841
C7 0.200 -1.752 -0.549
Si8 1.313 -2.152 0.902
C9 2.830 -1.059 0.903
C10 0.393 -1.963 2.519
C11 1.842 -3.932 0.704
H12 -1.624 4.074 -3.183
H13 -0.800 4.325 -1.630
H14 -0.091 3.261 -2.861
H15 -3.939 3.511 -1.618
H16 -2.894 3.820 -0.218
H17 -3.880 2.345 -0.296
H18 -0.716 2.625 0.383
H19 0.311 0.551 0.861
H20 -1.033 -0.504 -1.726
H21 0.015 -2.562 -1.252
H22 2.576 -0.005 1.023
H23 3.501 -1.336 1.718
H24 3.380 -1.161 -0.034
H25 0.078 -0.934 2.695
H26 1.025 -2.266 3.355
H27 -0.501 -2.588 2.531
H28 2.494 -4.239 1.523
H29 0.980 -4.601 0.697
H30 2.387 -4.079 -0.230